**Bond dissociation enthalpy by substituent (calculated, gas phase, 298.15 K, ±0.03 eV)**

substituent: molecule | product | bond dissociation enthalpy (eV)
H: CN(C)Cc1ccccc1 | CN(C)Cc1cc[c]cc1 + [H] | 4.890
methyl: CC(c1ccccc1)N(C)C | CC(c1cc[c]cc1)N(C)C + [H] | 4.890
methoxy: COC(c1ccccc1)N(C)C | COC(c1cc[c]cc1)N(C)C + [H] | 4.890
hydroxy: CN(C)C(O)c1ccccc1 | CN(C)C(O)c1cc[c]cc1 + [H] | 4.890
4-aminophenyl: CN(C)C(c1ccccc1)c1ccc(N)cc1 | CN(C)C(c1cc[c]cc1)c1ccc(N)cc1 + [H] | 4.891
formyl: CN(C)C(C=O)c1ccccc1 | CN(C)C(C=O)c1cc[c]cc1 + [H] | 4.896

fluoro: COCC=C=CF | CO[CH]C=C=CF + [H] | 3.539
hydroxy: COCC=C=CO | CO[CH]C=C=CO + [H] | 3.549
amino: COCC=C=CN | CO[CH]C=C=CN + [H] | 3.596
phenoxy: COCC=C=COc1ccccc1 | CO[CH]C=C=COc1ccccc1 + [H] | 3.623
oxiranyl: COCC=C=CC1CO1 | CO[CH]C=C=CC1CO1 + [H] | 3.636
4-(trifluoromethyl)phenyl: COCC=C=Cc1ccc(C(F)(F)F)cc1 | CO[CH]C=C=Cc1ccc(C(F)(F)F)cc1 + [H] | 3.637
H: C=C=CCOC | C=C=C[CH]OC + [H] | 3.652
methyl: CC=C=CCOC | CC=C=C[CH]OC + [H] | 3.652
cyclobutyl: COCC=C=CC1CCC1 | CO[CH]C=C=CC1CCC1 + [H] | 3.665

ethynyl: C#CCNS(=O)(=O)c1cccc(C(C)(C)C)c1 | C#C[CH2] + CC(C)(C)c1cccc(S([NH])(=O)=O)c1 | 3.318
cyano: CC(C)(C)c1cccc(S(=O)(=O)NCC#N)c1 | CC(C)(C)c1cccc(S([NH])(=O)=O)c1 + [CH2]C#N | 3.437
formyl: CC(C)(C)c1cccc(S(=O)(=O)NCC=O)c1 | CC(C)(C)c1cccc(S([NH])(=O)=O)c1 + [CH2]C=O | 3.579
mercapto: CC(C)(C)c1cccc(S(=O)(=O)NCS)c1 | CC(C)(C)c1cccc(S([NH])(=O)=O)c1 + [CH2]S | 3.584
dimethylamino: CN(C)CNS(=O)(=O)c1cccc(C(C)(C)C)c1 | [CH2]N(C)C + CC(C)(C)c1cccc(S([NH])(=O)=O)c1 | 3.638
amino: CC(C)(C)c1cccc(S(=O)(=O)NCN)c1 | CC(C)(C)c1cccc(S([NH])(=O)=O)c1 + [CH2]N | 3.664
acetyl: CC(=O)CNS(=O)(=O)c1cccc(C(C)(C)C)c1 | [CH2]C(C)=O + CC(C)(C)c1cccc(S([NH])(=O)=O)c1 | 3.705
carboxy: CC(C)(C)c1cccc(S(=O)(=O)NCC(=O)O)c1 | CC(C)(C)c1cccc(S([NH])(=O)=O)c1 + [CH2]C(=O)O | 3.709
cyclopropyl: CC(C)(C)c1cccc(S(=O)(=O)NCC2CC2)c1 | CC(C)(C)c1cccc(S([NH])(=O)=O)c1 + [CH2]C1CC1 | 3.765
carbamoyl: CC(C)(C)c1cccc(S(=O)(=O)NCC(N)=O)c1 | CC(C)(C)c1cccc(S([NH])(=O)=O)c1 + [CH2]C(N)=O | 3.767
H: CNS(=O)(=O)c1cccc(C(C)(C)C)c1 | [CH3] + CC(C)(C)c1cccc(S([NH])(=O)=O)c1 | 3.841
chloro: CC(C)(C)c1cccc(S(=O)(=O)NCCl)c1 | CC(C)(C)c1cccc(S([NH])(=O)=O)c1 + [CH2]Cl | 3.861
methoxy: COCNS(=O)(=O)c1cccc(C(C)(C)C)c1 | [CH2]OC + CC(C)(C)c1cccc(S([NH])(=O)=O)c1 | 3.878
methyl: CCNS(=O)(=O)c1cccc(C(C)(C)C)c1 | [CH2]C + CC(C)(C)c1cccc(S([NH])(=O)=O)c1 | 3.882
ethyl: CCCNS(=O)(=O)c1cccc(C(C)(C)C)c1 | [CH2]CC + CC(C)(C)c1cccc(S([NH])(=O)=O)c1 | 3.901
isopropyl: CC(C)CNS(=O)(=O)c1cccc(C(C)(C)C)c1 | [CH2]C(C)C + CC(C)(C)c1cccc(S([NH])(=O)=O)c1 | 3.927
nitro: CC(C)(C)c1cccc(S(=O)(=O)NC[N+](=O)[O-])c1 | CC(C)(C)c1cccc(S([NH])(=O)=O)c1 + [CH2][N+](=O)[O-] | 3.976
hydroxy: CC(C)(C)c1cccc(S(=O)(=O)NCO)c1 | CC(C)(C)c1cccc(S([NH])(=O)=O)c1 + [CH2]O | 3.995
aminomethyl: CC(C)(C)c1cccc(S(=O)(=O)NCCN)c1 | CC(C)(C)c1cccc(S([NH])(=O)=O)c1 + [CH2]CN | 4.001
fluoro: CC(C)(C)c1cccc(S(=O)(=O)NCF)c1 | CC(C)(C)c1cccc(S([NH])(=O)=O)c1 + [CH2]F | 4.134